Bonds broken and formed, calculated (gas phase, 298.15 K, bond dissociation enthalpies in kJ/mol, ±3 kJ/mol)

CSc1nccc(Cc2ccccc2)n1 + chlorine, ClCl -> CSc1ncc(Cl)c(Cc2ccccc2)n1 + hydrogen chloride, Cl
Broken: C-H in CSc1nccc(Cc2ccccc2)n1 480.9, Cl-Cl in chlorine, ClCl 242.0
Formed: C-Cl in CSc1ncc(Cl)c(Cc2ccccc2)n1 408.6, H-Cl in hydrogen chloride, Cl 431.1
ΔH = 722.9 - 839.7 = -116.8 kJ/mol

O=Cc1ccc(C(F)(F)F)nc1 + hydrogen peroxide, OO -> O=Cc1ccc(O)nc1 + OC(F)(F)F
Broken: C-C in O=Cc1ccc(C(F)(F)F)nc1 432.5, O-O in hydrogen peroxide, OO 209.5
Formed: C-O in O=Cc1ccc(O)nc1 487.4, C-O in OC(F)(F)F 479.6
ΔH = 642.0 - 967.0 = -325.0 kJ/mol